Calculated geometry (gas phase, Å, at the energy minimum)

19
C4H9BFNO3
F 1.147 -2.623 -0.217
C 0.751 -0.078 1.161
O 1.610 1.517 2.945
N -0.265 -0.044 0.106
C -0.115 -0.750 -0.931
H 1.452 2.355 3.386
O -0.302 2.171 1.724
B 0.684 1.272 1.979
H 1.952 -1.166 -1.339
H -2.665 -0.073 -0.907
C 1.010 -1.705 -1.241
H 1.760 -0.261 0.779
H 0.539 -0.911 1.836
O -0.995 -0.721 -1.951
H 0.793 -2.242 -2.160
H -2.690 0.065 -2.689
H -1.729 1.203 -1.704
C -2.089 0.180 -1.794
H -0.849 1.812 1.015
SMILES: CO/C(CF)=N/CB(O)O

19
C5H9FN2O2
C 0.171 -0.080 -0.714
N 0.063 -1.495 2.947
C 0.662 -0.995 -1.798
H 0.969 -1.927 -1.336
C -0.238 1.609 -2.378
N 0.143 -0.508 0.479
O -0.871 0.379 3.820
C -0.392 0.388 1.490
H 0.783 1.750 -2.719
C -0.426 -0.239 2.871
H 0.205 1.300 1.562
H 0.069 -1.958 3.835
H -0.756 0.913 -3.035
H -1.408 0.705 1.251
H 0.417 -1.934 2.117
O -0.264 1.159 -1.021
H -0.767 2.555 -2.374
H -0.109 -1.183 -2.545
F 1.752 -0.438 -2.450
SMILES: CO/C(CF)=N\CC(N)=O

25
C8H14FNO
H -2.194 0.536 1.196
H -0.605 -2.997 1.181
C 0.874 -1.743 -0.611
H 1.405 0.912 0.940
H -0.439 3.283 -1.022
F 0.458 -0.585 -2.644
C -1.749 2.719 0.749
H 0.268 -4.530 0.885
H -0.968 0.847 -0.950
O 0.711 -3.069 -0.419
C 0.345 -3.449 0.906
H 2.318 -1.053 -2.050
H -2.618 2.747 0.094
H 0.387 3.144 0.544
H 1.102 -3.126 1.617
H -0.824 1.240 2.075
C -0.442 1.223 -0.070
C 0.883 0.508 0.070
C -1.393 1.269 1.145
H -1.881 3.449 1.544
N 0.680 -0.910 0.318
C -0.436 2.767 -0.065
H 1.300 -2.412 -2.593
C 1.316 -1.482 -2.031
H 1.501 0.710 -0.812
SMILES: CO/C(CF)=N/CC1CCC1

21
C5H10FNO3S
C -0.449 -0.200 -1.276
C 0.474 0.435 -2.289
H -2.142 -2.930 -1.437
H 1.486 0.484 -1.891
H -2.671 -1.447 -0.586
N -0.744 0.208 -0.109
F 0.044 1.724 -2.566
C -0.085 1.386 0.391
O 1.892 2.138 1.913
C 0.747 -0.100 2.607
H 0.290 2.088 -0.357
O -0.967 -1.333 -1.762
S 1.375 0.937 1.326
H -0.738 1.921 1.078
H 0.107 0.490 3.256
H 1.616 -0.463 3.151
O 2.208 0.136 0.472
C -1.821 -2.059 -0.877
H 0.451 -0.139 -3.210
H -1.274 -2.354 0.016
H 0.203 -0.922 2.150
SMILES: CO/C(CF)=N/CS(C)(=O)=O

24
C9H11FN2O
C 0.973 2.090 -3.104
H -0.680 3.444 -1.448
H 0.095 2.283 -3.713
H -2.141 -1.924 3.586
C -1.220 2.499 -1.408
H -1.768 -0.496 1.588
C -0.295 1.333 -1.212
H -1.928 2.505 -0.586
H 1.331 3.015 -2.655
O 0.703 1.112 -2.098
C 1.113 -2.231 1.679
H 1.760 1.664 -3.716
C 0.818 -2.981 2.809
F -1.920 2.366 -2.600
H 0.447 -1.171 -0.903
C 0.178 -1.313 1.207
H 1.536 -3.695 3.190
C -1.216 -2.000 3.028
C 0.473 -0.509 -0.032
H 1.494 -0.123 0.020
H 2.064 -2.362 1.180
N -0.472 0.579 -0.210
C -1.015 -1.200 1.908
N -0.328 -2.882 3.489
SMILES: CO/C(CF)=N\Cc1ccncc1